Computed tautomeric equilibria (gas phase, 298.15 K, ±1.7 kJ/mol)

tautomer A: tautomer B | ΔH (A to B) (kJ/mol) | ΔG (A to B) (kJ/mol)
- CCc1ccccc1S: CCC1=CC=CCC1=S | 104 | 104
- COc1ccccc1S: COC1=CC=CCC1=S | 113 | 113
- CSc1ccccc1S: CSC1=CC=CCC1=S | 114 | 111
- Cc1ccccc1S: CC1=CC=CCC1=S | 101 | 100
- Fc1ccccc1S: FC1=CC=CCC1=S | 114 | 113
- N#Cc1ccccc1O: N#CC1=CC=CCC1=O | 91 | 87